Geometry and vibrations of NS(=O)(=O)[C@H]1CCO1, C3H7NO3S (computed, isolated molecules, Å, at the energy minimum):

15
NS(=O)(=O)[C@H]1CCO1
H -1.52 0.63 -1.30
H -0.70 0.20 1.57
H 2.10 0.87 1.91
H 2.48 -0.20 0.65
C -1.52 -0.12 -0.52
O 0.05 -1.31 0.30
H -1.45 -2.35 -0.76
S 0.85 1.20 0.09
N 2.17 0.72 0.91
O 0.45 2.46 0.62
H -2.51 -0.22 -0.09
C -0.42 0.01 0.54
H -0.28 -1.46 -1.78
C -0.84 -1.45 -0.85
O 1.13 1.01 -1.29

Harmonic vibrations (cm^-1): 80, 112, 178, 236, 298, 328, 384, 452, 522, 547, 606, 738, 784, 860, 887, 939, 967, 1018, 1063, 1082, 1097, 1171, 1203, 1223, 1263, 1272, 1309, 1358, 1421, 1489, 1528, 1592, 3081, 3088, 3111, 3143, 3178, 3536, 3655
Zero-point energy: 3.149 eV
Entropy at 298.15 K (vibrations below 60 cm^-1 counted as 60): 367.9 J/(mol K)
Rotational constants (GHz): 3.368, 1.480, 1.365